Torsional energies, computed (gas phase, the rest relaxed at each angle, atoms numbered as in the SMILES, hydrogens last, from a machine-learned potential, ±0.004 eV):

COc1ccc(-c2ccncn2)cc1:

C5-C6-C7-C8 angle (degrees): torsional energy (eV)
-150: 0.010
-120: 0.114
-90: 0.216
-60: 0.116
-30: 0.013
0: 0.008
30: 0.013
60: 0.116
90: 0.216
120: 0.114
150: 0.010
180: 0.002

c1cc(-c2cc[nH]n2)ccn1:

C2-C3-C4-C5 angle (degrees): torsional energy (eV)
-150: 0.019
-120: 0.104
-90: 0.178
-60: 0.107
-30: 0.020
0: 0.000
30: 0.020
60: 0.107
90: 0.178
120: 0.104
150: 0.019
180: 0.000

NCc1ccccc1:

N1-C2-C3-C4 angle (degrees): torsional energy (eV)
-150: 0.027
-120: 0.015
-90: 0.000
-60: 0.014
-30: 0.027
0: 0.023
30: 0.027
60: 0.014
90: 0.000
120: 0.015
150: 0.027
180: 0.023